# Electron affinities of radicals (calculated, isolated molecules, 298.15 K, ±0.5 kcal/mol)

radical,anion,electron affinity (kcal/mol)
CCCCCCC[O],CCCCCCC[O-],43.2